**Computed tautomeric equilibria (isolated molecules, 298.15 K, from a machine-learned potential, ±0.4 kcal/mol)**

tautomer A: tautomer B, ΔH (A to B) (kcal/mol), ΔG (A to B) (kcal/mol), B at equilibrium (%)
- CC(=O)CCPC=O: C=C(O)CCPC=O, 12.3, 13.7, <1
- CC(=O)CCPC=O: CC(O)=CCPC=O, 7.3, 8.6, <1
- CC(=O)CPCC1CO1: CC(O)=CPCC1CO1, 8.2, 8.1, <1
- CC(=O)CPCC1CO1: C=C(O)CPCC1CO1, 13.5, 13.5, <1
- CC(=O)CPCN: C=C(O)CPCN, 10.2, 11.1, <1
- CC(=O)CPCN: CC(O)=CPCN, 7.5, 7.3, <1
- CC(=O)NCP: C=C(O)NCP, 23.8, 24.9, <1
- CC(=O)NCP: CC(O)=NCP, 13.4, 13.8, <1
- CC(=O)NPCC(=O)O: CC(O)=NPCC(=O)O, 11.1, 10.9, <1
- CC(=O)NPCC(=O)O: C=C(O)NPC=C(O)O, 45.3, 45.6, <1
- CC(=O)NPCC(=O)O: CC(O)=NPC=C(O)O, 29.7, 29.7, <1
- CC(=O)NPCC(=O)O: CC(=O)NPC=C(O)O, 15.1, 15.3, <1
- CC(=O)OCPBr: C=C(O)OCPBr, 26.9, 27.4, <1